Proton affinities, computed (gas phase, 298.15 K, from a machine-learned potential, ±2 kJ/mol)

CC(C)c1ccnc(Br)c1:

| ion formed | atom | proton affinity (kJ/mol) |
| --- | --- | --- |
| CC(C)c1cc[nH+]c(Br)c1 | N | 930 |

CC(C)c1ccnc(C(C)C)c1:

| ion formed | atom | proton affinity (kJ/mol) |
| --- | --- | --- |
| CC(C)c1cc[nH+]c(C(C)C)c1 | N | 975 |

CC(C)c1ccnc(C(F)(F)F)c1:

| ion formed | atom | proton affinity (kJ/mol) |
| --- | --- | --- |
| CC(C)c1cc[nH+]c(C(F)(F)F)c1 | N | 912 |